Conformers, calculated (isolated molecules, atoms numbered as in the SMILES, hydrogens last, machine-learned potential, ±0.1 kcal/mol)

**C[C@H](Cc1ccc(N)cc1)C(=O)O**

| conformer | shape | ΔE (kcal/mol) |
| --- | --- | --- |
| 1 | C1-C2-C3-C4 174°; C2-C3-C4-C5 -82°; C6-C7-N8-H22 28°; C1-C2-C11-O12 82°; C2-C11-O13-H26 177° | 0.00 |
| 2 | C1-C2-C3-C4 65°; C2-C3-C4-C5 -102°; C6-C7-N8-H22 -27°; C1-C2-C11-O12 29°; C2-C11-O13-H26 -177° | 0.36 |
| 3 | C1-C2-C3-C4 65°; C2-C3-C4-C5 75°; C6-C7-N8-H22 27°; C1-C2-C11-O12 99°; C2-C11-O13-H26 177° | 0.49 |
| 4 | C1-C2-C3-C4 -63°; C2-C3-C4-C5 -88°; C6-C7-N8-H22 156°; C1-C2-C11-O12 5°; C2-C11-O13-H26 179° | 0.59 |

**C=NOC(=O)CC=O**

| conformer | shape | ΔE (kcal/mol) |
| --- | --- | --- |
| 1 | C1-N2-O3-C4 174°; N2-O3-C4-O5 180°; O3-C4-C6-C7 -72°; C4-C6-C7-O8 -5° | 0.00 |
| 2 | C1-N2-O3-C4 180°; N2-O3-C4-O5 1°; O3-C4-C6-C7 -135°; C4-C6-C7-O8 144° | 0.14 |
| 3 | C1-N2-O3-C4 -177°; N2-O3-C4-O5 179°; O3-C4-C6-C7 -73°; C4-C6-C7-O8 -138° | 1.01 |